Electron affinities of radicals (calculated, isolated molecules, 298.15 K, machine-learned potential, ±3 kJ/mol)

| radical | anion | electron affinity (kJ/mol) |
| --- | --- | --- |
| NC(=O)[C]1OCCC1S | NC(=O)[C-]1OCCC1S | 125.3 |
| NC(=O)[C]1OCCC1NC(=O)c1cc2c(o1)NCCC2 | NC(=O)[C-]1OCCC1NC(=O)c1cc2c(o1)NCCC2 | 138.2 |
| NC(=O)CC1CC[C](C(N)=O)CC1 | NC(=O)CC1CC[C-](C(N)=O)CC1 | 143.5 |
| NC(=O)[CH]C1CCCS1 | NC(=O)[CH-]C1CCCS1 | 169.3 |
| NC(=O)[CH]C1CCC(C(N)=O)CC1 | NC(=O)[CH-]C1CCC(C(N)=O)CC1 | 197.9 |
| NC(=O)C1OCCC1NC(=O)c1cc2c(o1)[N]CCC2 | NC(=O)C1OCCC1NC(=O)c1cc2c(o1)[N-]CCC2 | 206.5 |
| NC(=O)[CH]CCS(=O)(=O)c1nc(C(F)(F)F)c(C(F)F)s1 | NC(=O)[CH-]CCS(=O)(=O)c1nc(C(F)(F)F)c(C(F)F)s1 | 227.5 |
| NC(=O)C1OCCC1[S] | NC(=O)C1OCCC1[S-] | 263.7 |
| NC(=O)C=Cc1ccc([N]CCO)nc1 | NC(=O)C=Cc1ccc([N-]CCO)nc1 | 272.3 |
| [NH]C(=O)C=Cc1ccc(NCCO)nc1 | [NH-]C(=O)C=Cc1ccc(NCCO)nc1 | 287.1 |
| [NH]C(=O)CC1CCCS1 | [NH-]C(=O)CC1CCCS1 | 292.4 |
| [NH]C(=O)C1CCC(CC(N)=O)CC1 | [NH-]C(=O)C1CCC(CC(N)=O)CC1 | 294.9 |
| [NH]C(=O)C1OCCC1S | [NH-]C(=O)C1OCCC1S | 311.8 |
| NC(=O)CC[CH]S(=O)(=O)c1nc(C(F)(F)F)c(C(F)F)s1 | NC(=O)CC[CH-]S(=O)(=O)c1nc(C(F)(F)F)c(C(F)F)s1 | 313.1 |
| NC(=O)C1OCCC1[N]C(=O)c1cc2c(o1)NCCC2 | NC(=O)C1OCCC1[N-]C(=O)c1cc2c(o1)NCCC2 | 324.9 |
| [NH]C(=O)CC1CCC(C(N)=O)CC1 | [NH-]C(=O)CC1CCC(C(N)=O)CC1 | 325.3 |
| [NH]C(=O)C1OCCC1NC(=O)c1cc2c(o1)NCCC2 | [NH-]C(=O)C1OCCC1NC(=O)c1cc2c(o1)NCCC2 | 330.6 |
| [NH]C(=O)C=CC1OCc2nncnc2O1 | [NH-]C(=O)C=CC1OCc2nncnc2O1 | 336.1 |
| [NH]C(=O)CCCS(=O)(=O)c1nc(C(F)(F)F)c(C(F)F)s1 | [NH-]C(=O)CCCS(=O)(=O)c1nc(C(F)(F)F)c(C(F)F)s1 | 344.4 |